Calculated reaction energies (isolated molecules, 298.15 K, ±3 kJ/mol)

reaction: type | ΔH (kJ/mol)
- CSCOC(=O)NCS + water, O → CSCO + O=C(O)NCS: hydrolysis of the C(=O)-O bond | 4.1
- N#CCNC(=O)OCO + water, O → N#CCNC(=O)O + OCO: hydrolysis of the C(=O)-O bond | 15.3